## Bond lengths and angles (computed, gas phase, atoms numbered as in the SMILES, hydrogens last)

### CC[C@]1(CC=O)CN[C@H](N(C#N)C(=O)c2cc(OC)on2)S1

| bond | length (Å) |
| --- | --- |
| C1-C2 | 1.522 |
| C2-C3 | 1.530 |
| C3-C4 | 1.543 |
| C4-C5 | 1.506 |
| C5=O6 | 1.209 |
| C3-C7 | 1.540 |
| C7-N8 | 1.457 |
| N8-C9 | 1.434 |
| C9-N10 | 1.481 |
| N10-C11 | 1.347 |
| C11#N12 | 1.159 |
| N10-C13 | 1.395 |
| C13=O14 | 1.209 |
| C13-C15 | 1.483 |
| C15:C16 | 1.417 |
| C16:C17 | 1.361 |
| C17-O18 | 1.319 |
| O18-C19 | 1.428 |
| C17:O20 | 1.338 |
| O20:N21 | 1.391 |
| C9-S22 | 1.830 |
| S22-C3 | 1.834 |
| N21:C15 | 1.310 |

| angle | value (degrees) |
| --- | --- |
| C1-C2-C3 | 114.9 |
| C2-C3-C4 | 113.0 |
| C2-C3-C7 | 110.4 |
| C2-C3-S22 | 110.2 |
| C4-C3-C7 | 110.9 |
| C4-C3-S22 | 108.5 |
| C7-C3-S22 | 103.5 |
| C3-C4-C5 | 111.4 |
| C4-C5-O6 | 123.2 |
| C3-C7-N8 | 110.2 |
| C7-N8-C9 | 110.0 |
| N8-C9-N10 | 112.1 |
| N8-C9-S22 | 108.9 |
| N10-C9-S22 | 109.7 |

### CC[C@]1(CC=O)CN[C@@H](N(C#N)C(=O)c2cc(OC)on2)S1

| bond | length (Å) |
| --- | --- |
| C1-C2 | 1.525 |
| C2-C3 | 1.536 |
| C3-C4 | 1.525 |
| C4-C5 | 1.502 |
| C5=O6 | 1.207 |
| C3-C7 | 1.545 |
| C7-N8 | 1.458 |
| N8-C9 | 1.438 |
| C9-N10 | 1.487 |
| N10-C11 | 1.351 |
| C11#N12 | 1.159 |
| N10-C13 | 1.397 |
| C13=O14 | 1.209 |
| C13-C15 | 1.491 |
| C15:C16 | 1.417 |
| C16:C17 | 1.359 |
| C17-O18 | 1.318 |
| O18-C19 | 1.429 |
| C17:O20 | 1.338 |
| O20:N21 | 1.391 |
| C9-S22 | 1.821 |
| S22-C3 | 1.839 |
| N21:C15 | 1.313 |

| angle | value (degrees) |
| --- | --- |
| C1-C2-C3 | 114.4 |
| C2-C3-C4 | 113.6 |
| C2-C3-C7 | 111.1 |
| C2-C3-S22 | 108.6 |
| C4-C3-C7 | 109.6 |
| C4-C3-S22 | 109.9 |
| C7-C3-S22 | 103.7 |
| C3-C4-C5 | 115.5 |
| C4-C5-O6 | 124.6 |
| C3-C7-N8 | 110.7 |
| C7-N8-C9 | 108.2 |
| N8-C9-N10 | 110.3 |
| N8-C9-S22 | 108.9 |
| N10-C9-S22 | 110.8 |

### O=[N+]([O-])c1ccc(C/N=C/F)cc1

| bond | length (Å) |
| --- | --- |
| O1=N2 | 1.223 |
| N2-O3 | 1.222 |
| N2-C4 | 1.468 |
| C4:C5 | 1.385 |
| C5:C6 | 1.389 |
| C6:C7 | 1.393 |
| C7-C8 | 1.509 |
| C8-N9 | 1.451 |
| N9=C10 | 1.246 |
| C10-F11 | 1.329 |
| C7:C12 | 1.396 |
| C12:C13 | 1.386 |
| C13:C4 | 1.387 |

| angle | value (degrees) |
| --- | --- |
| O1-N2-O3 | 124.8 |
| O1-N2-C4 | 117.6 |
| O3-N2-C4 | 117.6 |
| N2-C4-C5 | 119.0 |
| N2-C4-C13 | 118.8 |
| C5-C4-C13 | 122.2 |
| C4-C5-C6 | 118.7 |
| C5-C6-C7 | 120.4 |
| C6-C7-C8 | 121.6 |
| C6-C7-C12 | 119.4 |
| C8-C7-C12 | 119.0 |
| C7-C8-N9 | 111.8 |
| C8-N9-C10 | 116.4 |
| N9-C10-F11 | 120.2 |

### O=[N+]([O-])c1ccc(C/N=C\F)cc1

| bond | length (Å) |
| --- | --- |
| O1=N2 | 1.222 |
| N2-O3 | 1.222 |
| N2-C4 | 1.467 |
| C4:C5 | 1.385 |
| C5:C6 | 1.389 |
| C6:C7 | 1.392 |
| C7-C8 | 1.508 |
| C8-N9 | 1.454 |
| N9=C10 | 1.246 |
| C10-F11 | 1.348 |
| C7:C12 | 1.396 |
| C12:C13 | 1.386 |
| C13:C4 | 1.387 |

| angle | value (degrees) |
| --- | --- |
| O1-N2-O3 | 124.7 |
| O1-N2-C4 | 117.7 |
| O3-N2-C4 | 117.6 |
| N2-C4-C5 | 119.0 |
| N2-C4-C13 | 118.8 |
| C5-C4-C13 | 122.2 |
| C4-C5-C6 | 118.7 |
| C5-C6-C7 | 120.5 |
| C6-C7-C8 | 121.9 |
| C6-C7-C12 | 119.4 |
| C8-C7-C12 | 118.7 |
| C7-C8-N9 | 111.8 |
| C8-N9-C10 | 119.1 |
| N9-C10-F11 | 124.3 |